Calculated conformers (isolated molecules, atoms numbered as in the SMILES, hydrogens last, ±0.4 kJ/mol):

**CN[C@@]1(C(F)F)CC[C@H](Oc2cnsc2)C1**

conformer: shape | energy above the lowest (kJ/mol)
1: C1-N2-C3-C4 -62°; N2-C3-C4-F5 -49°; C8-C9-O10-C11 75°; C9-O10-C11-C12 177° | 0.0
2: C1-N2-C3-C4 61°; N2-C3-C4-F5 57°; C8-C9-O10-C11 74°; C9-O10-C11-C12 177° | 1.6
3: C1-N2-C3-C4 175°; N2-C3-C4-F5 59°; C8-C9-O10-C11 168°; C9-O10-C11-C12 179° | 3.3
4: C1-N2-C3-C4 62°; N2-C3-C4-F5 -66°; C8-C9-O10-C11 74°; C9-O10-C11-C12 8° | 4.7
5: C1-N2-C3-C4 -65°; N2-C3-C4-F5 -47°; C8-C9-O10-C11 73°; C9-O10-C11-C12 177° | 5.0

**CN[C@@]1(C(F)F)CCNCC[C@H]1NN**

1: C1-N2-C3-C4 64°; N2-C3-C4-F5 178°; C11-C12-N13-N14 -74°; C12-N13-N14-H31 -83° | 0.0
2: C1-N2-C3-C4 -65°; N2-C3-C4-F5 66°; C11-C12-N13-N14 59°; C12-N13-N14-H31 -87° | 2.3
3: C1-N2-C3-C4 -78°; N2-C3-C4-F5 66°; C11-C12-N13-N14 -75°; C12-N13-N14-H31 33° | 3.1
4: C1-N2-C3-C4 -55°; N2-C3-C4-F5 -166°; C11-C12-N13-N14 -60°; C12-N13-N14-H31 101° | 6.3
5: C1-N2-C3-C4 -174°; N2-C3-C4-F5 -62°; C11-C12-N13-N14 -76°; C12-N13-N14-H31 31° | 9.4

**CN[C@@]1(C(F)F)CCO[C@@]2(F)CNCSC[C@@H]21**

1: C1-N2-C3-C4 176°; N2-C3-C4-F5 -62°; N2 on C3 equatorial; C4 on C3 axial; F11 on C10 axial; C12 on C10 equatorial; C16 on C17 equatorial | 0.0
2: C1-N2-C3-C4 -60°; N2-C3-C4-F5 -42°; N2 on C3 equatorial; C4 on C3 axial; F11 on C10 axial; C12 on C10 equatorial; C16 on C17 equatorial | 6.8
3: C1-N2-C3-C4 28°; N2-C3-C4-F5 -66°; N2 on C3 equatorial; C4 on C3 axial; F11 on C10 axial; C12 on C10 equatorial; C16 on C17 equatorial | 14.4
4: C1-N2-C3-C4 -176°; N2-C3-C4-F5 -51° | 18.6
5: C1-N2-C3-C4 77°; N2-C3-C4-F5 -55° | 20.7